Distorted molecules, computed positions (Å) and forces (eV/Å, ±0.009). Atoms in the order of the SMILES, hydrogens last

# C=CC/C(Cc1ccc(OC)cc1)=N/C

Energy above the relaxed shape: 10.555 eV

32
positions, forces
C -1.804 -2.132 3.086 -13.522 -10.552 -2.686
C -0.792 -1.526 3.169 9.990 6.372 5.778
C -0.475 -0.236 2.592 0.403 2.233 -0.362
C 0.858 -0.516 1.976 2.200 3.181 1.499
C 0.888 -1.328 0.749 -27.530 10.259 10.261
C 0.211 -0.224 -0.480 -2.370 -14.398 1.376
C 0.407 0.995 -0.701 3.336 4.211 2.214
C 0.033 1.537 -1.840 -5.097 -3.297 -4.954
C -0.925 0.785 -2.828 5.078 4.798 3.606
O -1.376 1.410 -3.927 -1.805 -8.374 -0.463
C -1.223 2.619 -4.180 3.745 10.105 4.411
C -1.025 -0.535 -2.587 -1.335 -0.957 -0.530
C -0.562 -1.157 -1.423 0.864 2.493 -0.188
N 1.891 0.145 2.526 -4.367 -2.075 -1.656
C 3.037 -0.070 1.775 3.578 3.100 -1.490
H -2.562 -2.055 2.211 1.248 0.739 1.394
H -2.167 -3.170 3.597 1.517 2.646 -0.566
H -0.109 -1.659 4.102 -0.881 -0.440 -1.719
H -0.388 0.640 3.358 0.116 -1.921 -1.061
H -1.225 0.140 1.873 0.347 -0.556 -0.035
H 1.543 -1.557 0.413 25.018 -8.733 -11.976
H 0.082 -2.135 0.777 1.272 1.093 0.067
H 1.063 1.488 0.036 -0.500 0.428 -0.470
H 0.104 2.505 -1.873 0.579 5.317 -1.037
H -0.168 3.089 -4.172 -0.518 -1.517 -0.554
H -1.513 3.271 -3.242 -0.161 -0.807 -0.961
H -1.689 3.203 -4.892 -1.702 -0.512 -2.382
H -1.608 -0.964 -3.382 -0.173 -1.233 0.078
H -0.815 -2.252 -1.457 0.874 1.193 1.176
H 3.712 0.788 2.027 -0.039 -0.816 0.039
H 3.565 -0.941 1.995 0.817 -1.629 0.579
H 3.064 0.035 0.658 -0.983 -0.347 0.612

# O=[N+]([O-])[C@@H]1O[C@@H]1CCO

Energy above the relaxed shape: 2.958 eV

16
positions, forces
O 1.916 2.865 1.201 0.239 1.031 -0.382
N 1.788 2.080 0.297 -0.956 -5.018 1.314
O 1.578 2.153 -0.877 0.077 2.137 -1.234
C 1.707 0.525 0.739 -1.061 -1.306 -0.190
O 1.686 -0.425 -0.326 -1.370 0.667 2.465
C 0.380 -0.368 0.546 4.723 1.168 1.070
C -0.831 0.107 -0.161 0.003 -0.023 6.091
C -1.439 -0.869 -0.975 -0.028 -3.618 7.694
O -1.682 -2.094 0.107 -0.194 1.386 -3.559
H 2.407 0.324 1.622 -1.073 0.443 -1.387
H 0.339 -1.079 1.424 -0.064 0.366 -1.698
H -0.540 0.911 -0.645 1.161 3.967 -2.854
H -1.409 0.519 0.738 -0.133 -0.751 -1.412
H -0.791 -1.174 -1.607 4.137 -2.521 -4.480
H -2.277 -0.614 -1.357 -5.749 1.479 -2.437
H -1.975 -2.803 -0.515 0.288 0.597 0.998

# CS(=O)(=O)NC(=S)NBr

Energy above the relaxed shape: 0.142 eV

14
positions, forces
C 0.985 1.353 0.794 -0.092 1.592 0.316
S 1.255 -0.304 0.367 -0.650 0.194 -0.854
O 1.598 -0.317 -1.024 0.067 -0.217 0.123
O 2.040 -0.917 1.359 0.818 -0.507 0.596
N -0.222 -1.015 0.514 -0.721 0.385 -0.946
C -1.386 -0.747 -0.257 -0.585 -1.003 0.906
S -2.873 -1.190 0.359 0.788 0.414 -0.280
N -1.137 -0.225 -1.460 0.924 0.177 -0.684
Br -2.465 0.028 -2.715 0.299 -0.095 0.298
H 0.643 1.381 1.840 0.203 0.002 -0.378
H 1.957 1.919 0.700 -1.089 -0.682 -0.027
H 0.186 1.793 0.145 0.826 -0.397 0.405
H -0.444 -1.442 1.392 0.074 -0.087 0.405
H -0.167 -0.312 -1.819 -0.860 0.224 0.122

# C#C[C@@H]1C[C@@H]1/C=C\c1ccccc1

Energy above the relaxed shape: 0.671 eV

25
positions, forces
C -2.325 1.930 -3.747 -7.698 0.318 -4.702
C -1.353 1.888 -3.138 5.593 -0.162 3.680
C -0.138 1.844 -2.384 0.051 -0.346 0.202
C 0.760 0.658 -2.554 2.649 0.638 -0.397
C 0.068 0.837 -1.255 -0.799 -0.693 0.847
C -1.051 -0.118 -0.914 -0.162 1.371 -2.088
C -1.182 -0.839 0.176 0.729 -0.542 1.800
C -0.181 -0.936 1.294 -1.023 0.168 -1.359
C -0.638 -1.033 2.592 -3.593 0.039 -0.798
C 0.170 -1.124 3.647 2.517 -0.488 2.394
C 1.570 -1.139 3.425 -0.729 0.550 -0.515
C 2.065 -0.995 2.117 0.832 -0.774 1.855
C 1.180 -0.942 1.076 0.404 0.321 -0.793
H -3.288 1.975 -4.318 1.772 -0.083 1.006
H 0.347 2.781 -2.226 0.148 0.455 0.016
H 1.879 0.868 -2.587 -1.631 -0.304 0.057
H 0.456 -0.089 -3.259 -0.273 -0.339 0.035
H 0.672 1.196 -0.401 -0.458 -0.270 -0.692
H -1.878 -0.186 -1.663 0.832 0.241 0.629
H -2.118 -1.356 0.309 -0.029 -0.292 0.122
H -1.746 -1.038 2.775 1.132 0.014 -0.335
H -0.224 -1.239 4.675 0.308 0.173 -0.821
H 2.233 -1.181 4.257 0.412 -0.148 0.406
H 3.155 -1.054 1.956 -0.753 0.215 -0.017
H 1.613 -0.873 0.098 -0.229 -0.065 -0.533

# C=CO[C@@H](Br)/C=C/CCl

Energy above the relaxed shape: 5.231 eV

17
positions, forces
C -2.490 1.961 1.046 3.462 -2.489 0.556
C -1.726 0.926 1.619 -2.134 1.444 -2.832
O -0.674 0.348 0.912 0.141 -1.635 3.415
C -0.167 0.907 -0.170 6.020 -0.839 0.839
Br 0.872 2.549 0.161 -0.064 0.730 0.284
C 0.878 0.089 -0.942 -11.519 -11.738 24.783
C 0.970 -1.335 -0.343 4.243 5.250 -6.270
C 2.106 -2.212 -1.041 -4.993 -0.592 2.503
Cl 1.159 -3.781 -1.463 1.086 0.886 0.017
H -3.308 2.235 1.610 -1.645 0.790 0.838
H -2.192 2.520 0.142 -0.238 -0.431 0.805
H -2.117 0.283 2.450 0.922 0.851 -0.868
H -0.896 1.131 -0.731 -5.144 2.466 -4.663
H 1.220 0.262 -1.652 9.392 5.346 -19.966
H 0.768 -1.610 0.617 -1.304 -0.424 2.271
H 2.467 -1.755 -1.868 0.811 1.036 -2.830
H 2.891 -2.463 -0.401 0.966 -0.654 1.116

# CN(C)[C@@]1(C(=O)O)C[C@H](N)OO1

Energy above the relaxed shape: 0.990 eV

24
positions, forces
C 2.084 0.497 -1.179 -0.019 0.020 0.008
N 0.708 -0.020 -1.222 0.005 -0.028 -0.016
C 0.766 -1.457 -1.500 0.027 0.008 0.021
C -0.003 0.346 -0.011 -0.010 0.040 -0.011
C -0.244 1.871 -0.021 -0.022 0.057 0.048
O -0.423 2.515 0.974 0.013 -0.050 -0.058
O -0.347 2.382 -1.250 0.003 -0.024 0.008
C -1.384 -0.319 0.175 -0.110 -0.201 0.017
C -1.287 -0.877 1.589 -1.505 -3.075 0.397
N -1.792 0.036 2.554 -0.059 -0.432 -0.030
O 0.114 -1.180 1.690 -0.318 -0.374 0.123
O 0.716 0.050 1.182 -0.034 0.070 -0.003
H 2.693 -0.045 -0.453 0.006 -0.001 0.002
H 2.087 1.552 -0.909 0.000 -0.007 -0.003
H 2.524 0.394 -2.168 0.008 -0.004 -0.004
H 1.182 -2.016 -0.657 -0.008 0.004 -0.017
H -0.212 -1.853 -1.749 -0.019 -0.005 0.002
H 1.409 -1.601 -2.365 -0.004 0.000 0.000
H -0.122 1.650 -1.855 0.001 0.009 0.009
H -1.535 -1.115 -0.544 0.002 0.016 0.000
H -2.197 0.395 0.083 0.008 -0.011 0.018
H -1.905 -2.143 1.732 2.006 3.971 -0.426
H -1.354 0.945 2.450 0.022 0.028 -0.089
H -1.620 -0.299 3.491 0.008 -0.011 0.000

# C=CC/C=C/S[C@@H](O)C=C

Energy above the relaxed shape: 1.057 eV

22
positions, forces
C 0.011 2.418 2.317 -0.688 -0.404 4.206
C 0.841 1.668 1.668 0.873 -2.795 -0.668
C 1.432 0.316 2.190 -1.176 1.916 -2.668
C 0.957 -0.877 1.388 0.545 1.000 0.795
C -0.022 -0.999 0.512 -0.303 6.369 1.138
S -0.538 -2.330 -0.210 -1.458 -4.206 -2.231
C -1.162 -1.675 -1.834 0.711 -1.213 0.233
O -2.265 -0.890 -1.671 -1.405 0.724 0.556
C -0.089 -0.962 -2.540 -1.504 3.148 0.140
C -0.200 0.360 -2.824 2.130 -1.951 -0.393
H -0.216 2.156 3.395 0.181 0.395 -1.236
H -0.360 3.339 2.013 -0.720 1.277 -0.914
H 0.915 1.879 0.630 0.816 0.080 -0.857
H 2.504 0.392 2.125 0.519 -0.173 -0.086
H 1.185 0.224 3.201 -0.453 -0.257 1.664
H 1.511 -1.722 1.608 1.102 -1.875 0.382
H -0.600 -0.030 0.300 0.670 -1.439 0.166
H -1.398 -2.575 -2.397 -0.044 -0.447 0.126
H -2.873 -1.316 -1.042 0.478 0.207 -0.478
H 0.796 -1.453 -2.744 1.540 -1.152 -0.337
H -1.061 0.899 -2.633 -1.541 0.907 0.424
H 0.646 0.874 -3.279 -0.272 -0.113 0.038

# O=C(O)N1C[C@@H]1Cl

Energy above the relaxed shape: 6.133 eV

11
positions, forces
O -1.009 0.451 1.841 -0.914 0.313 -6.971
C -1.069 0.223 0.412 7.100 -1.110 16.975
O -2.032 0.335 -0.236 -5.693 -0.205 -8.051
N -0.082 -0.623 0.102 -1.157 -1.288 -3.231
C 1.281 -0.548 0.413 -13.207 24.211 -4.604
C 0.735 -0.243 -0.982 1.240 2.544 3.671
Cl 0.761 1.397 -1.587 -0.173 0.465 0.275
H -2.732 0.846 0.067 -1.571 1.471 1.440
H 1.536 0.311 1.054 -0.032 -0.224 -0.635
H 1.702 -1.190 0.563 13.726 -22.610 4.900
H 0.925 -0.802 -1.754 0.678 -3.569 -3.769